## Conformers, calculated (isolated molecules, atoms numbered as in the SMILES, hydrogens last, from a machine-learned potential, ±0.004 eV)

### O=C(N[C@@]12CCC[C@@]13CCCCO[C@@H]3SCC2)c1ccno1

{"conformer": "1", "shape": "O1-C2-N3-C4 -4°; C2-N3-C4-C5 55°; O1-C2-C18-C19 1°; N3 on C4 axial; C5 on C4 equatorial; C7 on C8 axial; C9 on C8 equatorial; O13 on C14 equatorial", "delta_e_ev": 0.000}
{"conformer": "2", "shape": "O1-C2-N3-C4 3°; C2-N3-C4-C5 -165°; O1-C2-C18-C19 -2°; N3 on C4 axial; C5 on C4 equatorial; C7 on C8 axial; C9 on C8 equatorial; O13 on C14 equatorial", "delta_e_ev": 0.028}
{"conformer": "3", "shape": "O1-C2-N3-C4 2°; C2-N3-C4-C5 164°; O1-C2-C18-C19 -1°", "delta_e_ev": 0.125}
{"conformer": "4", "shape": "O1-C2-N3-C4 0°; C2-N3-C4-C5 62°; O1-C2-C18-C19 0°", "delta_e_ev": 0.131}
{"conformer": "5", "shape": "O1-C2-N3-C4 4°; C2-N3-C4-C5 176°; O1-C2-C18-C19 0°", "delta_e_ev": 0.186}

### O=C(N[C@@]12CCC[C@]13CCCCO[C@@H]3SCC2)c1ccno1

{"conformer": "1", "shape": "O1-C2-N3-C4 7°; C2-N3-C4-C5 66°; O1-C2-C18-C19 2°; N3 on C4 axial; C5 on C4 equatorial; C7 on C8 equatorial; C9 on C8 axial; O13 on C14 equatorial", "delta_e_ev": 0.000}
{"conformer": "2", "shape": "O1-C2-N3-C4 7°; C2-N3-C4-C5 65°; O1-C2-C18-C19 0°; N3 on C4 axial; C5 on C4 equatorial; C7 on C8 equatorial; C9 on C8 axial; O13 on C14 equatorial", "delta_e_ev": 0.066}
{"conformer": "3", "shape": "O1-C2-N3-C4 -7°; C2-N3-C4-C5 63°; O1-C2-C18-C19 1°", "delta_e_ev": 0.138}
{"conformer": "4", "shape": "O1-C2-N3-C4 -2°; C2-N3-C4-C5 65°; O1-C2-C18-C19 1°", "delta_e_ev": 0.171}